**Bond dissociation enthalpy by substituent, computed (gas phase, 298.15 K, ±2 kJ/mol)**

substituent,molecule,product,bond dissociation enthalpy (kJ/mol)
aminomethyl,Cc1cc2cccc(CN)c2[nH]1,Cc1[c]c2cccc(CN)c2[nH]1 + [H],500
amino,Cc1cc2cccc(N)c2[nH]1,Cc1[c]c2cccc(N)c2[nH]1 + [H],501
cyclopropyl,Cc1cc2cccc(C3CC3)c2[nH]1,Cc1[c]c2cccc(C3CC3)c2[nH]1 + [H],501
dimethylamino,Cc1cc2cccc(N(C)C)c2[nH]1,Cc1[c]c2cccc(N(C)C)c2[nH]1 + [H],501
methylthio,CSc1cccc2cc(C)[nH]c12,CSc1cccc2[c]c(C)[nH]c12 + [H],501
isopropyl,Cc1cc2cccc(C(C)C)c2[nH]1,Cc1[c]c2cccc(C(C)C)c2[nH]1 + [H],501
benzyl,Cc1cc2cccc(Cc3ccccc3)c2[nH]1,Cc1[c]c2cccc(Cc3ccccc3)c2[nH]1 + [H],501
ethyl,CCc1cccc2cc(C)[nH]c12,CCc1cccc2[c]c(C)[nH]c12 + [H],501
hydroxymethyl,Cc1cc2cccc(CO)c2[nH]1,Cc1[c]c2cccc(CO)c2[nH]1 + [H],501
mercapto,Cc1cc2cccc(S)c2[nH]1,Cc1[c]c2cccc(S)c2[nH]1 + [H],501
H,Cc1cc2ccccc2[nH]1,Cc1[c]c2ccccc2[nH]1 + [H],501
phenyl,Cc1cc2cccc(-c3ccccc3)c2[nH]1,Cc1[c]c2cccc(-c3ccccc3)c2[nH]1 + [H],501
tert-butyl,Cc1cc2cccc(C(C)(C)C)c2[nH]1,Cc1[c]c2cccc(C(C)(C)C)c2[nH]1 + [H],501
vinyl,C=Cc1cccc2cc(C)[nH]c12,C=Cc1cccc2[c]c(C)[nH]c12 + [H],501
methoxy,COc1cccc2cc(C)[nH]c12,COc1cccc2[c]c(C)[nH]c12 + [H],501
acetamido,CC(=O)Nc1cccc2cc(C)[nH]c12,CC(=O)Nc1cccc2[c]c(C)[nH]c12 + [H],501
acetoxy,CC(=O)Oc1cccc2cc(C)[nH]c12,CC(=O)Oc1cccc2[c]c(C)[nH]c12 + [H],502
hydroxy,Cc1cc2cccc(O)c2[nH]1,Cc1[c]c2cccc(O)c2[nH]1 + [H],502
ethynyl,C#Cc1cccc2cc(C)[nH]c12,C#Cc1cccc2[c]c(C)[nH]c12 + [H],502
bromo,Cc1cc2cccc(Br)c2[nH]1,Cc1[c]c2cccc(Br)c2[nH]1 + [H],502
chloro,Cc1cc2cccc(Cl)c2[nH]1,Cc1[c]c2cccc(Cl)c2[nH]1 + [H],502
carbamoyl,Cc1cc2cccc(C(N)=O)c2[nH]1,Cc1[c]c2cccc(C(N)=O)c2[nH]1 + [H],502
acetyl,CC(=O)c1cccc2cc(C)[nH]c12,CC(=O)c1cccc2[c]c(C)[nH]c12 + [H],502
methoxycarbonyl,COC(=O)c1cccc2cc(C)[nH]c12,COC(=O)c1cccc2[c]c(C)[nH]c12 + [H],502
fluoro,Cc1cc2cccc(F)c2[nH]1,Cc1[c]c2cccc(F)c2[nH]1 + [H],502
formyl,Cc1cc2cccc(C=O)c2[nH]1,Cc1[c]c2cccc(C=O)c2[nH]1 + [H],502
carboxy,Cc1cc2cccc(C(=O)O)c2[nH]1,Cc1[c]c2cccc(C(=O)O)c2[nH]1 + [H],502
methylsulfonyl,Cc1cc2cccc(S(C)(=O)=O)c2[nH]1,Cc1[c]c2cccc(S(C)(=O)=O)c2[nH]1 + [H],503
cyano,Cc1cc2cccc(C#N)c2[nH]1,Cc1[c]c2cccc(C#N)c2[nH]1 + [H],503
trifluoromethyl,Cc1cc2cccc(C(F)(F)F)c2[nH]1,Cc1[c]c2cccc(C(F)(F)F)c2[nH]1 + [H],503
nitro,Cc1cc2cccc([N+](=O)[O-])c2[nH]1,Cc1[c]c2cccc([N+](=O)[O-])c2[nH]1 + [H],504

substituent,molecule,product,bond dissociation enthalpy (kJ/mol)
benzyl,O=C(O)Cc1ncccc1Cc1ccccc1,O=C(O)Cc1ncc[c]c1Cc1ccccc1 + [H],470
methyl,Cc1cccnc1CC(=O)O,Cc1[c]ccnc1CC(=O)O + [H],470
carboxymethyl,O=C(O)Cc1cccnc1CC(=O)O,O=C(O)Cc1[c]ccnc1CC(=O)O + [H],470
H,O=C(O)Cc1ccccn1,O=C(O)Cc1c[c]ccn1 + [H],471
4-methoxyphenyl,COc1ccc(-c2cccnc2CC(=O)O)cc1,COc1ccc(-c2[c]ccnc2CC(=O)O)cc1 + [H],471
acetoxy,CC(=O)Oc1cccnc1CC(=O)O,CC(=O)Oc1[c]ccnc1CC(=O)O + [H],479

substituent,molecule,product,bond dissociation enthalpy (kJ/mol)
dimethylamino,CC(C)c1cc2ccc(N(C)C)cc2o1,CC(C)c1[c]c2ccc(N(C)C)cc2o1 + [H],501
ethyl,CCc1ccc2cc(C(C)C)oc2c1,CCc1ccc2[c]c(C(C)C)oc2c1 + [H],501
isopropyl,CC(C)c1ccc2cc(C(C)C)oc2c1,CC(C)c1ccc2[c]c(C(C)C)oc2c1 + [H],501
methoxy,COc1ccc2cc(C(C)C)oc2c1,COc1ccc2[c]c(C(C)C)oc2c1 + [H],501
amino,CC(C)c1cc2ccc(N)cc2o1,CC(C)c1[c]c2ccc(N)cc2o1 + [H],501
acetamido,CC(=O)Nc1ccc2cc(C(C)C)oc2c1,CC(=O)Nc1ccc2[c]c(C(C)C)oc2c1 + [H],501
aminomethyl,CC(C)c1cc2ccc(CN)cc2o1,CC(C)c1[c]c2ccc(CN)cc2o1 + [H],502
phenyl,CC(C)c1cc2ccc(-c3ccccc3)cc2o1,CC(C)c1[c]c2ccc(-c3ccccc3)cc2o1 + [H],502
tert-butyl,CC(C)c1cc2ccc(C(C)(C)C)cc2o1,CC(C)c1[c]c2ccc(C(C)(C)C)cc2o1 + [H],502
cyclopropyl,CC(C)c1cc2ccc(C3CC3)cc2o1,CC(C)c1[c]c2ccc(C3CC3)cc2o1 + [H],502
methyl,Cc1ccc2cc(C(C)C)oc2c1,Cc1ccc2[c]c(C(C)C)oc2c1 + [H],502
vinyl,C=Cc1ccc2cc(C(C)C)oc2c1,C=Cc1ccc2[c]c(C(C)C)oc2c1 + [H],502
hydroxymethyl,CC(C)c1cc2ccc(CO)cc2o1,CC(C)c1[c]c2ccc(CO)cc2o1 + [H],502
methylthio,CSc1ccc2cc(C(C)C)oc2c1,CSc1ccc2[c]c(C(C)C)oc2c1 + [H],502
hydroxy,CC(C)c1cc2ccc(O)cc2o1,CC(C)c1[c]c2ccc(O)cc2o1 + [H],502
acetoxy,CC(=O)Oc1ccc2cc(C(C)C)oc2c1,CC(=O)Oc1ccc2[c]c(C(C)C)oc2c1 + [H],502
mercapto,CC(C)c1cc2ccc(S)cc2o1,CC(C)c1[c]c2ccc(S)cc2o1 + [H],502
H,CC(C)c1cc2ccccc2o1,CC(C)c1[c]c2ccccc2o1 + [H],502
acetyl,CC(=O)c1ccc2cc(C(C)C)oc2c1,CC(=O)c1ccc2[c]c(C(C)C)oc2c1 + [H],502
methoxycarbonyl,COC(=O)c1ccc2cc(C(C)C)oc2c1,COC(=O)c1ccc2[c]c(C(C)C)oc2c1 + [H],502
carbamoyl,CC(C)c1cc2ccc(C(N)=O)cc2o1,CC(C)c1[c]c2ccc(C(N)=O)cc2o1 + [H],502
nitro,CC(C)c1cc2ccc([N+](=O)[O-])cc2o1,CC(C)c1[c]c2ccc([N+](=O)[O-])cc2o1 + [H],503
fluoro,CC(C)c1cc2ccc(F)cc2o1,CC(C)c1[c]c2ccc(F)cc2o1 + [H],503
carboxy,CC(C)c1cc2ccc(C(=O)O)cc2o1,CC(C)c1[c]c2ccc(C(=O)O)cc2o1 + [H],503
ethynyl,C#Cc1ccc2cc(C(C)C)oc2c1,C#Cc1ccc2[c]c(C(C)C)oc2c1 + [H],503
formyl,CC(C)c1cc2ccc(C=O)cc2o1,CC(C)c1[c]c2ccc(C=O)cc2o1 + [H],503
chloro,CC(C)c1cc2ccc(Cl)cc2o1,CC(C)c1[c]c2ccc(Cl)cc2o1 + [H],503
bromo,CC(C)c1cc2ccc(Br)cc2o1,CC(C)c1[c]c2ccc(Br)cc2o1 + [H],503
methylsulfonyl,CC(C)c1cc2ccc(S(C)(=O)=O)cc2o1,CC(C)c1[c]c2ccc(S(C)(=O)=O)cc2o1 + [H],503
trifluoromethyl,CC(C)c1cc2ccc(C(F)(F)F)cc2o1,CC(C)c1[c]c2ccc(C(F)(F)F)cc2o1 + [H],504
cyano,CC(C)c1cc2ccc(C#N)cc2o1,CC(C)c1[c]c2ccc(C#N)cc2o1 + [H],504